## Conformers, calculated (isolated molecules, atoms numbered as in the SMILES, hydrogens last, ±0.1 kcal/mol)

### CC[C@](CN)([C@H](C)C(=O)O)[C@@H]1CCC[C@H]1CCCc1ccccc1

conformer	shape	relative energy (kcal/mol)
1	C1-C2-C3-C4 -178°; C2-C3-C4-N5 -59°; C3-C4-N5-H32 81°; C2-C3-C6-C7 155°; C3-C6-C8-O9 -120°; hydrogen bond O10-H···N5 1.74 Å	0.00
2	C1-C2-C3-C4 63°; C2-C3-C4-N5 -88°; C3-C4-N5-H32 -179°; C2-C3-C6-C7 -51°; C3-C6-C8-O9 109°; hydrogen bond O10-H···N5 1.77 Å	0.44
3	C1-C2-C3-C4 71°; C2-C3-C4-N5 -176°; C3-C4-N5-H32 88°; C2-C3-C6-C7 -158°; C3-C6-C8-O9 50°; hydrogen bond N5-H···O9 2.24 Å	1.57
4	C1-C2-C3-C4 -180°; C2-C3-C4-N5 51°; C3-C4-N5-H32 -80°; C2-C3-C6-C7 170°; C3-C6-C8-O9 78°	1.77
5	C1-C2-C3-C4 -172°; C2-C3-C4-N5 -175°; C3-C4-N5-H32 -156°; C2-C3-C6-C7 -178°; C3-C6-C8-O9 74°	2.01

### CC[C@](CN)([C@H](C)C(=O)O)[C@@H]1CCC[C@@H]1CCCc1ccccc1

conformer	shape	relative energy (kcal/mol)
1	C1-C2-C3-C4 80°; C2-C3-C4-N5 -67°; C3-C4-N5-H32 -86°; C2-C3-C6-C7 -63°; C3-C6-C8-O9 -67°; hydrogen bond N5-H···O9 2.20 Å	0.00
2	C1-C2-C3-C4 -57°; C2-C3-C4-N5 -48°; C3-C4-N5-H32 -180°; C2-C3-C6-C7 160°; C3-C6-C8-O9 81°; hydrogen bond N5-H···O9 2.11 Å	0.34
3	C1-C2-C3-C4 34°; C2-C3-C4-N5 -73°; C3-C4-N5-H32 -45°; C2-C3-C6-C7 169°; C3-C6-C8-O9 -83°	0.89
4	C1-C2-C3-C4 172°; C2-C3-C4-N5 170°; C3-C4-N5-H32 155°; C2-C3-C6-C7 -176°; C3-C6-C8-O9 81°	1.83
5	C1-C2-C3-C4 57°; C2-C3-C4-N5 55°; C3-C4-N5-H32 -79°; C2-C3-C6-C7 78°; C3-C6-C8-O9 63°	2.36

### CC[C@](CN)([C@H]1CCC[C@H]1CCCc1ccccc1)[C@H](C)C(=O)O

conformer	shape	relative energy (kcal/mol)
1	C1-C2-C3-C4 177°; C2-C3-C4-N5 161°; C3-C4-N5-H32 103°; C2-C3-C6-C7 52°; C9-C10-C11-C12 -45°; hydrogen bond O24-H···N5 1.70 Å	0.00
2	C1-C2-C3-C4 -53°; C2-C3-C4-N5 -57°; C3-C4-N5-H32 74°; C2-C3-C6-C7 32°; C9-C10-C11-C12 -63°	4.96
3	C1-C2-C3-C4 -96°; C2-C3-C4-N5 43°; C3-C4-N5-H32 -88°; C2-C3-C6-C7 -60°; C9-C10-C11-C12 -71°	5.16
4	C1-C2-C3-C4 179°; C2-C3-C4-N5 -174°; C3-C4-N5-H32 84°; C2-C3-C6-C7 -71°; C9-C10-C11-C12 -84°	5.70
5	C1-C2-C3-C4 -170°; C2-C3-C4-N5 67°; C3-C4-N5-H32 73°; C2-C3-C6-C7 173°; C9-C10-C11-C12 -51°	6.31

### CC[C@](CN)([C@H]1CCC[C@@H]1CCCc1ccccc1)[C@H](C)C(=O)O

conformer	shape	relative energy (kcal/mol)
1	C1-C2-C3-C4 -54°; C2-C3-C4-N5 -55°; C3-C4-N5-H32 -174°; C2-C3-C6-C7 50°; C9-C10-C11-C12 66°	0.00
2	C1-C2-C3-C4 45°; C2-C3-C4-N5 172°; C3-C4-N5-H32 157°; C2-C3-C6-C7 -172°; C9-C10-C11-C12 71°	1.83
3	C1-C2-C3-C4 37°; C2-C3-C4-N5 177°; C3-C4-N5-H32 70°; C2-C3-C6-C7 -61°; C9-C10-C11-C12 174°; hydrogen bond N5-H···O23 2.10 Å	2.55
4	C1-C2-C3-C4 60°; C2-C3-C4-N5 61°; C3-C4-N5-H32 170°; C2-C3-C6-C7 -39°; C9-C10-C11-C12 91°	2.81
5	C1-C2-C3-C4 63°; C2-C3-C4-N5 45°; C3-C4-N5-H32 165°; C2-C3-C6-C7 -52°; C9-C10-C11-C12 -54°	3.54

### CC[C@](CN)(Nc1cccc2c1CCC2)c1ncno1

conformer	shape	relative energy (kcal/mol)
1	C1-C2-C3-C4 82°; C2-C3-C4-N5 -169°; C3-C4-N5-H28 -75°; C2-C3-N6-C7 -77°; C3-N6-C7-C8 22°; hydrogen bond N6-H···N5 2.12 Å	0.00
2	C1-C2-C3-C4 -180°; C2-C3-C4-N5 176°; C3-C4-N5-H28 -179°; C2-C3-N6-C7 37°; C3-N6-C7-C8 38°; hydrogen bond N6-H···N17 2.15 Å	0.09
3	C1-C2-C3-C4 -54°; C2-C3-C4-N5 -58°; C3-C4-N5-H28 -58°; C2-C3-N6-C7 -157°; C3-N6-C7-C8 -71°	1.22
4	C1-C2-C3-C4 56°; C2-C3-C4-N5 55°; C3-C4-N5-H28 60°; C2-C3-N6-C7 -161°; C3-N6-C7-C8 -14°	2.44
5	C1-C2-C3-C4 55°; C2-C3-C4-N5 53°; C3-C4-N5-H28 -60°; C2-C3-N6-C7 180°; C3-N6-C7-C8 21°	3.19

### CC[C@H](CN)[C@]12CC[C@H]1COCN2

conformer	shape	relative energy (kcal/mol)
1	C1-C2-C3-C4 -59°; C2-C3-C4-N5 -52°; C3-C4-N5-H22 -170°; C2-C3-C6-C7 -70°; hydrogen bond N13-H···N5 2.09 Å	0.00
2	C1-C2-C3-C4 -107°; C2-C3-C4-N5 63°; C3-C4-N5-H22 57°; C2-C3-C6-C7 -67°	3.53
3	C1-C2-C3-C4 -58°; C2-C3-C4-N5 -47°; C3-C4-N5-H22 177°; C2-C3-C6-C7 -72°; hydrogen bond N5-H···N13 2.30 Å	3.84
4	C1-C2-C3-C4 -55°; C2-C3-C4-N5 -176°; C3-C4-N5-H22 -160°; C2-C3-C6-C7 78°; C3 on C6 axial; C7 on C6 axial; C8 on C9 axial; hydrogen bond N13-H···N5 2.19 Å	3.94
5	C1-C2-C3-C4 45°; C2-C3-C4-N5 55°; C3-C4-N5-H22 -178°; C2-C3-C6-C7 58°	5.24